Isomers (calculated, gas phase, 298.15 K, ±0.3 kcal/mol)

**C11H15N5O5S**

isomer: enthalpy above the lowest of these (kcal/mol)
CCO/C=C/c1c(C(C)=O)nnc(NNC=O)c1S(N)(=O)=O: 0.2
CCO/C=C\c1c(C(C)=O)nnc(NNC=O)c1S(N)(=O)=O: 0.0

**C11H18F3NO2**

C[C@@H]1CO[C@@H]2N[C@H](OC(F)(F)F)CCCC[C@H]12: 2.2
C[C@@H]1CO[C@H]2N[C@@H](OC(F)(F)F)CCCC[C@@H]12: 2.1
C[C@@H]1CO[C@@H]2N[C@H](OC(F)(F)F)CCCC[C@@H]12: 1.1
C[C@@H]1CO[C@@H]2N[C@@H](OC(F)(F)F)CCCC[C@H]12: 0.0

**C13H16N2O2**

C=C[C@@H](N/C=C/Oc1ccccc1)NC(C)=O: 2.6
C=C[C@@H](N/C=C\Oc1ccccc1)NC(C)=O: 0.0

**C6H10S2**

C#CCCSCSC: 32.5
C=C(C)CC(=S)SC: 4.8
C=C(C)[C@@H]1CSCS1: 0.0